Enthalpies of isomers, calculated (gas phase, 298.15 K, machine-learned potential, ±1.8 kJ/mol):

**C6H13NO4Si**

isomer	ΔH relative to the lowest isomer listed (kJ/mol)
C[Si](C)(C)[C@@H](O)C(=O)C[N+](=O)[O-]	496.0
C[Si](C)(C)NC(C(=O)O)C(=O)O	36.9
C[Si](C)(C)N(CC(=O)O)C(=O)O	0.0

**C11H15F5N4O3**

isomer	ΔH relative to the lowest isomer listed (kJ/mol)
Cn1nc(CO[C@@H]2C[C@H](NN)[C@@H](OC(F)(F)F)O2)cc1C(F)F	8.0
Cn1nc(CO[C@@H]2C[C@@H](NN)[C@H](OC(F)(F)F)O2)cc1C(F)F	7.9
Cn1nc(CO[C@@H]2C[C@H](NN)[C@H](OC(F)(F)F)O2)cc1C(F)F	0.9
Cn1nc(CO[C@@H]2C[C@@H](NN)[C@@H](OC(F)(F)F)O2)cc1C(F)F	0.0